**Calculated effects of one substituent (gas phase, 298.15 K, ±2 kJ/mol)**

Bond dissociation enthalpy

| substituent | molecule | product | bond dissociation enthalpy (kJ/mol) |
| --- | --- | --- | --- |
| sulfooxy | CC(=O)NCCOS(=O)(=O)O | [CH2]NC(C)=O + [CH2]OS(=O)(=O)O | 371 |
| allyl | C=CCCCNC(C)=O | [CH2]CC=C + [CH2]NC(C)=O | 352 |
| 2-oxopropyl | CC(=O)CCCNC(C)=O | [CH2]CC(C)=O + [CH2]NC(C)=O | 359 |
| vinyl | C=CCCNC(C)=O | [CH2]C=C + [CH2]NC(C)=O | 290 |
| trifluoromethoxy | CC(=O)NCCOC(F)(F)F | [CH2]NC(C)=O + [CH2]OC(F)(F)F | 358 |
| H | CCNC(C)=O | [CH3] + [CH2]NC(C)=O | 350 |
| 2-hydroxyethyl | CC(=O)NCCCCO | [CH2]NC(C)=O + [CH2]CCO | 363 |
| phenyl | CC(=O)NCCc1ccccc1 | [CH2]NC(C)=O + [CH2]c1ccccc1 | 304 |

| substituent | molecule | product | bond dissociation enthalpy (kJ/mol) |
| --- | --- | --- | --- |
| H | O=CCCO | [O]CCC=O + [H] | 450 |
| difluoromethyl | O=CCC(O)C(F)F | [O]C(CC=O)C(F)F + [H] | 460 |
| cyclobutyl | O=CCC(O)C1CCC1 | [O]C(CC=O)C1CCC1 + [H] | 455 |
| propynyl | CC#CC(O)CC=O | CC#CC([O])CC=O + [H] | 454 |
| phenyl | O=CCC(O)c1ccccc1 | [O]C(CC=O)c1ccccc1 + [H] | 454 |
| acetamido | CC(=O)NC(O)CC=O | CC(=O)NC([O])CC=O + [H] | 454 |
| trifluoromethyl | O=CCC(O)C(F)(F)F | [O]C(CC=O)C(F)(F)F + [H] | 459 |
| isopropenyl | C=C(C)C(O)CC=O | C=C(C)C([O])CC=O + [H] | 455 |

Proton affinity

| substituent | molecule | product | proton affinity (kJ/mol) |
| --- | --- | --- | --- |
| hydroxymethyl | CC(C)(C)CSCCO | CC(C)(C)C[SH+]CCO | 873 |
| vinyl | C=CCSCC(C)(C)C | C=CC[SH+]CC(C)(C)C | 862 |
| aminomethyl | CC(C)(C)CSCCN | CC(C)(C)C[SH+]CCN | 896 |
| isopropyl | CC(C)CSCC(C)(C)C | CC(C)C[SH+]CC(C)(C)C | 874 |
| nitro | CC(C)(C)CSC[N+](=O)[O-] | CC(C)(C)C[SH+]C[N+](=O)[O-] | 797 |
| acetamido | CC(=O)NCSCC(C)(C)C | CC(=O)NC[SH+]CC(C)(C)C | 874 |
| bromo | CC(C)(C)CSCBr | CC(C)(C)C[SH+]CBr | 826 |
| acetyl | CC(=O)CSCC(C)(C)C | CC(=O)C[SH+]CC(C)(C)C | 866 |